## Tautomers, calculated (gas phase, 298.15 K, ±1.4 kJ/mol)

tautomer A,tautomer B,ΔH (A to B) (kJ/mol),ΔG (A to B) (kJ/mol),B at equilibrium (%)
[O-][N+](O)=C=C(O)Cl,O=C(Cl)C[N+](=O)[O-],-224.1,-221.3,>99
O=[N+]([O-])C=C(O)Cl,O=C(Cl)C[N+](=O)[O-],-29.6,-35.6,>99
O=C(Cl)C=[N+]([O-])O,O=C(Cl)C[N+](=O)[O-],-21.2,-26.9,>99
OC(Cl)=C[SiH3],O=C(Cl)C[SiH3],-74.6,-72.9,>99